Effects of one substituent (computed, gas phase, 298.15 K, ±2 kJ/mol)

Bond dissociation enthalpy

substituent	molecule	product	bond dissociation enthalpy (kJ/mol)
carboxymethyl	COCc1cccc(CCC(=O)O)c1	COCc1cc[c]c(CCC(=O)O)c1 + [H]	470.6
dihydroxyboryl	COCc1cccc(CB(O)O)c1	COCc1cc[c]c(CB(O)O)c1 + [H]	470.7
cyclopropyl	COCc1cccc(CC2CC2)c1	COCc1cc[c]c(CC2CC2)c1 + [H]	471.5
trimethylsilyl	COCc1cccc(C[Si](C)(C)C)c1	COCc1cc[c]c(C[Si](C)(C)C)c1 + [H]	471.5
H	COCc1cccc(C)c1	COCc1cc[c]c(C)c1 + [H]	471.6
acetyl	COCc1cccc(CC(C)=O)c1	COCc1cc[c]c(CC(C)=O)c1 + [H]	471.9
4-fluorophenyl	COCc1cccc(Cc2ccc(F)cc2)c1	COCc1cc[c]c(Cc2ccc(F)cc2)c1 + [H]	472.0
hydroxymethyl	COCc1cccc(CCO)c1	COCc1cc[c]c(CCO)c1 + [H]	472.2
chloro	COCc1cccc(CCl)c1	COCc1cc[c]c(CCl)c1 + [H]	474.3

Loss of hydrogen from the alcohol

substituent	molecule	product	reaction enthalpy (kJ/mol)
allyl	C=CCCC(CO)c1ccc(N)cc1	C=CCCC(C=O)c1ccc(N)cc1 + [H][H]	70.2
cyanomethyl	N#CCCC(CO)c1ccc(N)cc1	N#CCCC(C=O)c1ccc(N)cc1 + [H][H]	70.8
chloromethyl	Nc1ccc(C(CO)CCCl)cc1	Nc1ccc(C(C=O)CCCl)cc1 + [H][H]	70.9
H	CC(CO)c1ccc(N)cc1	CC(C=O)c1ccc(N)cc1 + [H][H]	73.3
isopropyl	CC(C)CC(CO)c1ccc(N)cc1	CC(C)CC(C=O)c1ccc(N)cc1 + [H][H]	73.4
ethyl	CCCC(CO)c1ccc(N)cc1	CCCC(C=O)c1ccc(N)cc1 + [H][H]	73.5

Proton affinity

substituent	molecule	product	proton affinity (kJ/mol)
formyl	N#CC(N)(C=O)CB(O)O	N#CC([NH3+])(C=O)CB(O)O	874.8
4-cyanophenyl	N#Cc1ccc(C(N)(C#N)CB(O)O)cc1	N#Cc1ccc(C([NH3+])(C#N)CB(O)O)cc1	880.6
H	N#CC(N)CB(O)O	N#CC([NH3+])CB(O)O	888.4
amino	N#CC(N)(N)CB(O)O	N#CC(N)([NH3+])CB(O)O	894.6
phenyl	N#CC(N)(CB(O)O)c1ccccc1	N#CC([NH3+])(CB(O)O)c1ccccc1	910.9
2-oxopropyl	CC(=O)CC(N)(C#N)CB(O)O	CC(=O)CC([NH3+])(C#N)CB(O)O	921.1
aminomethyl	N#CC(N)(CN)CB(O)O	N#CC([NH3+])(CN)CB(O)O	928.1